Vibrations, calculated (gas phase, harmonic)

**C[C@@H](Cc1ccccc1)C(=O)N=[N+]=[N-], C10H11N3O**

Frequencies (harmonic, cm-1): 12, 32, 75, 90, 101, 138, 200, 235, 238, 268, 326, 354, 412, 425, 506, 524, 586, 597, 629, 678, 713, 745, 765, 828, 862, 884, 910, 930, 954, 990, 1007, 1019, 1050, 1055, 1077, 1099, 1110, 1155, 1173, 1200, 1206, 1224, 1236, 1312, 1334, 1363, 1369, 1401, 1411, 1486, 1490, 1504, 1511, 1534, 1632, 1655, 1762, 2209, 3041, 3048, 3074, 3103, 3124, 3126, 3165, 3180, 3189, 3197, 3207
Zero-point energy: 520.6 kJ/mol
Entropy at 298.15 K (vibrations below 60 cm^-1 counted as 60): 475.4 J/(mol K)
Rotational constants (GHz): 1.011, 0.476, 0.379

**C[C@@H](Cc1ccccc1)C(N)=O, C10H13NO**

Frequencies (harmonic, cm-1): 29, 47, 62, 91, 181, 228, 264, 272, 309, 356, 380, 412, 456, 511, 566, 596, 618, 629, 713, 752, 761, 793, 828, 862, 918, 927, 957, 989, 1006, 1018, 1048, 1050, 1087, 1102, 1130, 1144, 1172, 1200, 1204, 1235, 1295, 1312, 1333, 1354, 1368, 1410, 1434, 1486, 1491, 1500, 1512, 1533, 1631, 1631, 1654, 1764, 3036, 3043, 3044, 3098, 3119, 3133, 3163, 3176, 3185, 3194, 3206, 3590, 3723
Zero-point energy: 558.2 kJ/mol
Entropy at 298.15 K (vibrations below 60 cm^-1 counted as 60): 446.3 J/(mol K)
Rotational constants (GHz): 1.733, 0.626, 0.559